## Bonds broken and formed, computed (isolated molecules, 298.15 K, bond dissociation enthalpies in kJ/mol, ±3 kJ/mol)

CN(CN)C(=O)CCc1ccccc1 + ammonia (N) → aniline (Nc1ccccc1) + CCC(=O)N(C)CN: ΔH 27.5 kJ/mol
  broken: C-C in CN(CN)C(=O)CCc1ccccc1 439.2, N-H in ammonia (N) 448.6
  formed: C-N in aniline (Nc1ccccc1) 434.9, C-H in CCC(=O)N(C)CN 425.4